Conformers (computed, gas phase, atoms numbered as in the SMILES, hydrogens last, machine-learned potential, ±0.4 kJ/mol)

CC(=O)CN[C@@H](C(=O)O)[N+](=O)[O-]:

conformer: shape | relative energy (kJ/mol)
1: C1-C2-C4-N5 -171°; C2-C4-N5-C6 -152°; C4-N5-C6-C7 -61°; N5-C6-C7-O8 58°; C6-C7-O9-H20 179°; hydrogen bond N5-H···O3 2.11 Å | 0.00
2: C1-C2-C4-N5 -176°; C2-C4-N5-C6 -67°; C4-N5-C6-C7 -174°; N5-C6-C7-O8 22°; C6-C7-O9-H20 -177° | 3.22
3: C1-C2-C4-N5 166°; C2-C4-N5-C6 -90°; C4-N5-C6-C7 -66°; N5-C6-C7-O8 1°; C6-C7-O9-H20 -179° | 4.00
4: C1-C2-C4-N5 163°; C2-C4-N5-C6 -93°; C4-N5-C6-C7 -70°; N5-C6-C7-O8 151°; C6-C7-O9-H20 6°; hydrogen bond O9-H···N5 2.06 Å | 8.22
5: C1-C2-C4-N5 164°; C2-C4-N5-C6 -92°; C4-N5-C6-C7 -66°; N5-C6-C7-O8 166°; C6-C7-O9-H20 -177° | 10.72

c1ccc(Cc2ccnnc2)cc1:

1: C3-C4-C5-C6 76°; C4-C5-C6-C7 23° | 0.00
2: C3-C4-C5-C6 -77°; C4-C5-C6-C7 -36° | 0.41
3: C3-C4-C5-C6 64°; C4-C5-C6-C7 -124° | 1.74
4: C3-C4-C5-C6 65°; C4-C5-C6-C7 -142° | 1.98

CC(=O)/C(=N/O)[C@@](S)(Sc1cn(CCO)nn1)c1nncnc1F:

1: C1-C2-C4-N5 -19°; C4-N5-O6-H28 -178°; C2-C4-C7-S8 94°; C4-C7-S8-H29 58°; C4-C7-S9-C10 164°; hydrogen bond O15-H···N19 2.17 Å | 0.00
2: C1-C2-C4-N5 -22°; C4-N5-O6-H28 -180°; C2-C4-C7-S8 101°; C4-C7-S8-H29 -130°; C4-C7-S9-C10 167° | 26.71
3: C1-C2-C4-N5 41°; C4-N5-O6-H28 -179°; C2-C4-C7-S8 -81°; C4-C7-S8-H29 50°; C4-C7-S9-C10 63° | 28.34
4: C1-C2-C4-N5 -99°; C4-N5-O6-H28 180°; C2-C4-C7-S8 -95°; C4-C7-S8-H29 -168°; C4-C7-S9-C10 77°; hydrogen bond O15-H···N16 2.12 Å | 29.66
5: C1-C2-C4-N5 28°; C4-N5-O6-H28 -178°; C2-C4-C7-S8 -83°; C4-C7-S8-H29 -127°; C4-C7-S9-C10 165° | 30.91

CC(=O)/C(=N\O)[C@@](S)(Sc1cn(CCO)nn1)c1nncnc1F:

1: C1-C2-C4-N5 60°; C4-N5-O6-H28 -180°; C2-C4-C7-S8 166°; C4-C7-S8-H29 178°; C4-C7-S9-C10 81°; hydrogen bond O15-H···O3 1.93 Å | 0.00
2: C1-C2-C4-N5 -54°; C4-N5-O6-H28 -177°; C2-C4-C7-S8 76°; C4-C7-S8-H29 -40°; C4-C7-S9-C10 72° | 16.50
3: C1-C2-C4-N5 52°; C4-N5-O6-H28 178°; C2-C4-C7-S8 69°; C4-C7-S8-H29 -133°; C4-C7-S9-C10 176° | 19.69
4: C1-C2-C4-N5 -59°; C4-N5-O6-H28 179°; C2-C4-C7-S8 173°; C4-C7-S8-H29 -33°; C4-C7-S9-C10 -60° | 21.28

CCCC(=O)CCO:

1: C1-C2-C3-C4 -179°; C2-C3-C4-O5 2°; C3-C4-C6-C7 -175°; C4-C6-C7-O8 -64°; C6-C7-O8-H20 66°; hydrogen bond O8-H···O5 2.15 Å | 0.00
2: C1-C2-C3-C4 71°; C2-C3-C4-O5 11°; C3-C4-C6-C7 180°; C4-C6-C7-O8 63°; C6-C7-O8-H20 -67°; hydrogen bond O8-H···O5 2.17 Å | 0.17
3: C1-C2-C3-C4 180°; C2-C3-C4-O5 85°; C3-C4-C6-C7 174°; C4-C6-C7-O8 -61°; C6-C7-O8-H20 68°; hydrogen bond O8-H···O5 2.18 Å | 3.01
4: C1-C2-C3-C4 -64°; C2-C3-C4-O5 99°; C3-C4-C6-C7 171°; C4-C6-C7-O8 64°; C6-C7-O8-H20 -64°; hydrogen bond O8-H···O5 2.13 Å | 3.56
5: C1-C2-C3-C4 -70°; C2-C3-C4-O5 -12°; C3-C4-C6-C7 177°; C4-C6-C7-O8 -180°; C6-C7-O8-H20 -179° | 10.90

C=C[C@@H](C[C@H](C=C)c1ccc(C)cc1)OC:

1: C1-C2-C3-C4 117°; C2-C3-C4-C5 178°; C3-C4-C5-C6 180°; C4-C5-C6-C7 -2°; C4-C5-C8-C9 -104° | 0.00
2: C1-C2-C3-C4 120°; C2-C3-C4-C5 -67°; C3-C4-C5-C6 -68°; C4-C5-C6-C7 117°; C4-C5-C8-C9 27° | 7.55
3: C1-C2-C3-C4 13°; C2-C3-C4-C5 178°; C3-C4-C5-C6 -176°; C4-C5-C6-C7 -130°; C4-C5-C8-C9 55° | 11.65
4: C1-C2-C3-C4 123°; C2-C3-C4-C5 -157°; C3-C4-C5-C6 -52°; C4-C5-C6-C7 121°; C4-C5-C8-C9 63° | 11.80
5: C1-C2-C3-C4 5°; C2-C3-C4-C5 179°; C3-C4-C5-C6 -175°; C4-C5-C6-C7 114°; C4-C5-C8-C9 65° | 13.36